Electron affinities of radicals (computed, isolated molecules, 298.15 K, machine-learned potential, ±0.5 kcal/mol)

radical: anion | electron affinity (kcal/mol)
CN(C)C=CC(=O)[CH][Si](C)(C)C: CN(C)C=CC(=O)[CH-][Si](C)(C)C | 48.3